Relaxed molecules: computed positions (Å); atoms in no particular order

atom x y z
O1 1.383 -1.877 0.934
H2 -0.680 -1.475 -0.116
C3 -2.349 -0.172 0.079
H4 -3.033 -0.713 -0.573
F5 -2.610 -0.541 1.360
H6 2.353 0.900 -1.055
H7 -0.344 0.468 1.682
C8 -0.897 -0.412 -0.245
S9 1.672 -0.433 0.823
O10 0.523 2.556 0.964
H11 1.577 -0.640 -1.559
N12 0.270 1.743 0.106
H13 -0.730 -0.137 -1.286
F14 -2.635 1.154 -0.014
C15 0.011 0.393 0.654
C16 2.257 -0.166 -0.855
H17 3.230 -0.650 -0.897

SMILES: C[S@](=O)[C@H](CC(F)F)N=O

atom x y z
O1 2.239 0.430 -1.761
H2 4.105 0.303 0.267
C3 2.235 0.020 -0.640
N4 -0.002 0.532 -0.422
O5 -2.184 0.762 -0.050
O6 -3.177 -0.258 1.713
H7 -0.943 -0.288 1.267
O8 4.702 -2.513 -0.363
H9 -4.390 2.129 0.165
H10 4.225 -1.257 -1.866
H11 -4.642 0.718 -0.849
H12 3.178 -1.002 1.028
O13 1.150 -0.031 0.184
C14 -4.503 1.047 0.178
C15 4.179 -1.519 -0.797
C16 -3.267 0.427 0.738
C17 -0.982 0.274 0.343
H18 -5.354 0.763 0.786
C19 3.433 -0.539 0.082

SMILES: CC(=O)O/C=N/OC(=O)CC=O

atom x y z
C1 -1.877 0.067 -1.089
C2 -0.441 0.446 -0.856
H3 -3.293 -0.940 -2.446
F4 1.374 1.944 2.838
H5 -2.593 0.858 -0.883
H6 2.373 -1.108 0.201
C7 1.340 -0.787 0.315
H8 0.090 -1.654 -1.236
C9 1.210 0.616 0.902
H10 -0.201 1.245 -1.562
H11 1.264 -0.490 -1.835
F12 2.805 0.309 2.602
C13 -0.236 0.974 0.576
H14 -0.899 0.428 1.256
C15 1.513 0.672 2.368
O16 -2.293 -1.207 -0.589
H17 -0.453 2.035 0.674
C18 0.580 -0.708 -1.017
H19 -1.564 -1.545 -2.559
H20 0.841 -1.496 0.981
H21 0.871 0.024 2.966
C22 -2.306 -0.986 -2.005
H23 1.894 1.304 0.399

SMILES: FC(F)[C@H]1CC[C@@H]([C@H]2CO2)C1

atom x y z
H1 0.584 -2.129 3.283
C2 0.565 -2.273 2.212
H3 1.553 -2.312 1.771
F4 -0.426 2.846 0.001
Cl5 -0.226 -3.826 1.886
F6 -0.809 3.102 -2.091
C7 0.024 -0.969 0.382
O8 -0.184 -1.203 1.685
C9 0.086 2.642 -1.211
F10 1.191 3.347 -1.331
C11 -0.680 0.437 -1.314
O12 0.391 1.348 -1.437
H13 -0.431 -0.399 -1.956
O14 0.813 -1.523 -0.324
H15 -1.623 0.902 -1.577
O16 -0.824 0.006 0.022

SMILES: O=C(OCCl)OCOC(F)(F)F